Electron affinities of radicals (calculated, gas phase, 298.15 K, ±0.02 eV)

{"radical": "N#CC(O)([CH]C(=O)O)CCl", "anion": "N#CC(O)([CH-]C(=O)O)CCl", "electron_affinity_ev": 3.088}
{"radical": "N#CC([O])(CCO)CC1CCC1", "anion": "N#CC([O-])(CCO)CC1CCC1", "electron_affinity_ev": 3.481}
{"radical": "N#CC([O])(CCl)CC(=O)O", "anion": "N#CC([O-])(CCl)CC(=O)O", "electron_affinity_ev": 3.587}
{"radical": "N#CC([O])(CCO)c1ccc(Cl)cc1", "anion": "N#CC([O-])(CCO)c1ccc(Cl)cc1", "electron_affinity_ev": 3.831}
{"radical": "N#CC(O)(CCl)CC([O])=O", "anion": "N#CC(O)(CCl)CC(=O)[O-]", "electron_affinity_ev": 4.667}